# Computed enthalpies of isomers (gas phase, 298.15 K)

## C10H10N2O (±1 kJ/mol)

isomer,ΔH relative to the lowest isomer listed (kJ/mol)
CC/C(=N\O)c1ccc(C#N)cc1,0
CC/C(=N/O)c1ccc(C#N)cc1,8

## C5H5ClF3NO (±0.9 kJ/mol)

isomer,ΔH relative to the lowest isomer listed (kJ/mol)
O=C1N[C@H](C(F)(F)F)[C@H]1CCl,0
O=C1N[C@H](C(F)(F)F)[C@@H]1CCl,12

## C10H11F3O (±3 kJ/mol)

isomer,ΔH relative to the lowest isomer listed (kJ/mol)
CC(C)c1cc(O)cc(C(F)(F)F)c1,0
OCc1cccc(CCC(F)(F)F)c1,18
COc1cccc(CCC(F)(F)F)c1,40
CCc1cccc(OCC(F)(F)F)c1,52
FC(F)(F)COCCc1ccccc1,67
COCCc1cccc(C(F)(F)F)c1,68
FC(F)(F)O[C@@H]1C=C[C@@H](C2CC2)C=C1,195
C=C/C=C(/C(=O)C(F)(F)F)C1CCC1,234

## C10H11N (±2 kJ/mol)

isomer,ΔH relative to the lowest isomer listed (kJ/mol)
C1=C[C@H](c2ccncc2)CC1,0
C=CCc1ncccc1C=C,59

## C11H14O3 (±1 kJ/mol)

isomer,ΔH relative to the lowest isomer listed (kJ/mol)
OCC/C=C/[C@H](O)Oc1ccccc1,0
OCC/C=C\[C@H](O)Oc1ccccc1,1

## C8H11NO2S (±0.9 kJ/mol)

isomer,ΔH relative to the lowest isomer listed (kJ/mol)
N[C@](O)(C[C@H]1CO1)c1cccs1,0
N[C@](O)(C[C@@H]1CO1)c1cccs1,6

## C11H21NO (±1 kJ/mol)

isomer,ΔH relative to the lowest isomer listed (kJ/mol)
CC[C@H]1CCC[C@@](C=O)(CNC)C1,0
CC[C@H]1CCC[C@](C=O)(CNC)C1,4

## C6H10O2S (±0.8 kJ/mol)

isomer,ΔH relative to the lowest isomer listed (kJ/mol)
C[S@](=O)C1=C[C@H](CO)C1,0
C[S@](=O)C1=C[C@@H](CO)C1,1